**Reaction enthalpies from bond strengths (computed, isolated molecules, 298.15 K, bond dissociation enthalpies in kJ/mol, machine-learned potential, ±1.9 kJ/mol)**

CCCC(O)CCl + Br -> CCCC(Br)CCl + O: ΔH -24.1 kJ/mol
  broken: C-O in CCCC(O)CCl 400.9, Br-H in Br 364.7
  formed: C-Br in CCCC(Br)CCl 293.3, O-H in O 496.4